Computed bond lengths and angles of C=C[C@H](CCl)N/C=C/C1CCC1 (gas phase, atoms numbered as in the SMILES, hydrogens last)

| bond | length (Å) |
| --- | --- |
| C1=C2 | 1.331 |
| C2-C3 | 1.506 |
| C3-C4 | 1.521 |
| C4-Cl5 | 1.790 |
| C3-N6 | 1.447 |
| N6-C7 | 1.395 |
| C7=C8 | 1.340 |
| C8-C9 | 1.486 |
| C9-C10 | 1.552 |
| C10-C11 | 1.543 |
| C11-C12 | 1.543 |
| C12-C9 | 1.551 |
| C1-H13 | 1.080 |
| C1-H14 | 1.083 |
| C2-H15 | 1.084 |
| C3-H16 | 1.099 |
| C4-H17 | 1.087 |
| C4-H18 | 1.084 |
| N6-H19 | 1.009 |
| C7-H20 | 1.084 |
| C8-H21 | 1.084 |
| C9-H22 | 1.093 |
| C10-H23 | 1.091 |
| C10-H24 | 1.088 |
| C11-H25 | 1.089 |
| C11-H26 | 1.087 |
| C12-H27 | 1.091 |
| C12-H28 | 1.088 |

| angle | value (degrees) |
| --- | --- |
| C1-C2-C3 | 123.6 |
| C2-C3-C4 | 107.0 |
| C2-C3-N6 | 111.3 |
| C4-C3-N6 | 109.2 |
| C3-C4-Cl5 | 111.9 |
| C3-N6-C7 | 118.8 |
| N6-C7-C8 | 127.4 |
| C7-C8-C9 | 122.9 |
| C8-C9-C10 | 119.2 |
| C8-C9-C12 | 118.9 |
| C10-C9-C12 | 87.4 |
| C9-C10-C11 | 88.5 |
| C10-C11-C12 | 87.9 |
| C11-C12-C9 | 88.6 |